Conformers (calculated, gas phase, atoms numbered as in the SMILES, hydrogens last, ±0.4 kJ/mol)

C=CNc1c(NN)cccc1NCc1ncno1

conformer,shape,energy above the lowest (kJ/mol)
1,C1-C2-N3-C4 152°; C2-N3-C4-C5 94°; C4-C5-N6-N7 156°; C5-N6-N7-H24 84°; C10-C11-N12-C13 62°; hydrogen bond N3-H···N15 2.22 Å,0.00
2,C1-C2-N3-C4 12°; C2-N3-C4-C5 90°; C4-C5-N6-N7 -162°; C5-N6-N7-H24 34°; C10-C11-N12-C13 -23°,3.44
3,C1-C2-N3-C4 -145°; C2-N3-C4-C5 77°; C4-C5-N6-N7 -164°; C5-N6-N7-H24 36°; C10-C11-N12-C13 27°,3.89
4,C1-C2-N3-C4 143°; C2-N3-C4-C5 93°; C4-C5-N6-N7 156°; C5-N6-N7-H24 -33°; C10-C11-N12-C13 -12°,4.71
5,C1-C2-N3-C4 147°; C2-N3-C4-C5 113°; C4-C5-N6-N7 -156°; C5-N6-N7-H24 -146°; C10-C11-N12-C13 62°; hydrogen bond N3-H···N15 2.28 Å,6.95

C=CNc1cc(B(O)O)cc2cc(S(N)(=O)=O)c(C)cc12

conformer,shape,energy above the lowest (kJ/mol)
1,C1-C2-N3-C4 -153°; C2-N3-C4-C5 12°; C5-C6-B7-O8 -2°; C6-B7-O8-H27 180°; C6-B7-O9-H28 180°,0.00
2,C1-C2-N3-C4 11°; C2-N3-C4-C5 109°; C5-C6-B7-O8 -179°; C6-B7-O8-H27 180°; C6-B7-O9-H28 -180°,3.38
3,C1-C2-N3-C4 -154°; C2-N3-C4-C5 12°; C5-C6-B7-O8 178°; C6-B7-O8-H27 180°; C6-B7-O9-H28 -180°,3.81
4,C1-C2-N3-C4 -11°; C2-N3-C4-C5 -108°; C5-C6-B7-O8 178°; C6-B7-O8-H27 -180°; C6-B7-O9-H28 180°,6.52
5,C1-C2-N3-C4 -154°; C2-N3-C4-C5 11°; C5-C6-B7-O8 -1°; C6-B7-O8-H27 180°; C6-B7-O9-H28 180°,8.19

C=CNc1cc(Cl)c(NN)nn1

conformer,shape,energy above the lowest (kJ/mol)
1,C1-C2-N3-C4 179°; C2-N3-C4-C5 180°; C6-C8-N9-N10 -167°; C8-N9-N10-H19 -87°,0.00
2,C1-C2-N3-C4 -180°; C2-N3-C4-C5 -3°; C6-C8-N9-N10 -166°; C8-N9-N10-H19 -85°,0.48
3,C1-C2-N3-C4 0°; C2-N3-C4-C5 42°; C6-C8-N9-N10 167°; C8-N9-N10-H19 -27°,4.58